Enthalpies of isomers (calculated, gas phase, 298.15 K):

C8H13NOS (±0.2 kcal/mol)

| isomer | relative enthalpy (kcal/mol) |
| --- | --- |
| C=CN1CC[C@H]2COCS[C@H]21 | 0.0 |
| C=CN1CC[C@H]2COCS[C@@H]21 | 3.1 |

C9H18BNO4S (±0.7 kcal/mol)

| isomer | relative enthalpy (kcal/mol) |
| --- | --- |
| NC(=O)[C@H]1CCSC[C@@H](B(O)O)[C@H]1CCO | 0.0 |
| CC(=O)N[C@H]1O[C@@](C)(B(O)O)CCCCS1 | 4.5 |
| CN[C@]1(C(=O)OC)CC[C@H](B(O)O)CCS1 | 17.3 |

C13H20N4O3 (±0.3 kcal/mol)

| isomer | relative enthalpy (kcal/mol) |
| --- | --- |
| CO[C@H]1CCCC[C@](N)(OC(=O)c2cnc(N)nc2)C1 | 0.0 |
| CO[C@H]1CCCC[C@@](N)(OC(=O)c2cnc(N)nc2)C1 | 0.5 |

C7H8N2O3 (±0.2 kcal/mol)

| isomer | relative enthalpy (kcal/mol) |
| --- | --- |
| C#CCC(=O)O/N=C\NC(C)=O | 0.0 |
| C#CCC(=O)O/N=C/NC(C)=O | 3.3 |

C5H9NO2S (±0.19 kcal/mol)

| isomer | relative enthalpy (kcal/mol) |
| --- | --- |
| C=C[C@H](C(N)=O)[S@@](C)=O | 0.0 |
| C=C[C@H](C(N)=O)[S@](C)=O | 1.0 |

C9H12 (±0.19 kcal/mol)

| isomer | relative enthalpy (kcal/mol) |
| --- | --- |
| C=CC/C=C(/C)C#CC | 0.0 |
| C=CC/C=C(\C)C#CC | 1.8 |